**Geometry, calculated (gas phase, Å, at the energy minimum)**

CC(=O)N[C@H]1CCC[C@H]2CCCS[C@H]2S1, C11H19NOS2

Rotational constants (GHz): 0.907, 0.306, 0.273

34
CC(=O)N[C@H]1CCC[C@H]2CCCS[C@H]2S1 C11H19NOS2
C 1.18 4.67 -1.03
C 1.76 3.29 -1.13
O 2.96 3.09 -1.22
N 0.86 2.27 -1.09
C 1.30 0.89 -1.16
C 1.73 0.37 0.21
C 1.93 -1.14 0.31
C 0.70 -1.88 0.85
C -0.46 -2.10 -0.12
C -1.62 -2.82 0.58
C -2.36 -1.98 1.62
C -2.98 -0.73 1.02
S -1.74 0.37 0.28
C -1.01 -0.86 -0.84
S 0.08 -0.11 -2.07
H 1.42 5.09 -0.05
H 1.65 5.30 -1.78
H 0.10 4.69 -1.16
H -0.12 2.46 -1.02
H 2.17 0.87 -1.82
H 0.98 0.69 0.94
H 2.65 0.90 0.44
H 2.24 -1.55 -0.65
H 2.75 -1.33 1.00
H 0.35 -1.34 1.73
H 1.01 -2.87 1.19
H -0.10 -2.75 -0.93
H -2.34 -3.15 -0.18
H -1.23 -3.72 1.05
H -3.15 -2.59 2.06
H -1.68 -1.69 2.43
H -3.49 -0.14 1.77
H -3.71 -0.99 0.25
H -1.83 -1.20 -1.48

CC(=O)N[C@H]1CCC[C@@H]2CCCS[C@@H]2S1, C11H19NOS2

Rotational constants (GHz): 0.993, 0.268, 0.238

34
CC(=O)N[C@H]1CCC[C@@H]2CCCS[C@@H]2S1 C11H19NOS2
C -4.60 1.72 1.68
C -3.18 1.90 1.22
O -2.68 3.00 1.03
N -2.47 0.75 1.03
C -1.11 0.78 0.55
C -0.11 0.92 1.70
C 1.31 1.31 1.28
C 1.73 0.95 -0.15
C 1.90 -0.54 -0.46
C 2.12 -0.70 -1.96
C 2.37 -2.14 -2.41
C 1.18 -3.03 -2.10
S 0.86 -3.13 -0.33
C 0.74 -1.37 0.08
S -0.91 -0.76 -0.42
H -5.26 2.12 0.91
H -4.75 2.31 2.58
H -4.86 0.69 1.87
H -2.89 -0.14 1.21
H -1.02 1.64 -0.11
H -0.13 0.01 2.29
H -0.52 1.71 2.34
H 2.03 0.89 1.99
H 1.40 2.40 1.36
H 2.68 1.44 -0.37
H 1.01 1.36 -0.85
H 2.79 -0.91 0.06
H 1.23 -0.32 -2.48
H 2.95 -0.07 -2.26
H 3.26 -2.54 -1.92
H 2.55 -2.15 -3.49
H 1.35 -4.06 -2.41
H 0.28 -2.67 -2.61
H 0.77 -1.37 1.17

CC(=O)N[C@H]1CCC[C@@H]2NCCC[C@H]2S1, C11H20N2OS

Rotational constants (GHz): 1.321, 0.270, 0.244

35
CC(=O)N[C@H]1CCC[C@@H]2NCCC[C@H]2S1 C11H20N2OS
C 3.94 0.53 -3.44
C 3.30 1.09 -2.19
O 3.66 2.14 -1.69
N 2.30 0.34 -1.66
C 1.60 0.76 -0.46
C 0.45 1.70 -0.77
C -0.76 1.04 -1.44
C -1.87 0.69 -0.46
C -1.66 -0.48 0.50
N -2.79 -0.45 1.42
C -2.85 -1.58 2.33
C -1.64 -1.51 3.24
C -0.37 -1.52 2.41
C -0.37 -0.43 1.33
S 1.13 -0.80 0.36
H 3.56 -0.45 -3.71
H 5.01 0.48 -3.28
H 3.76 1.23 -4.25
H 2.01 -0.51 -2.11
H 2.33 1.28 0.16
H 0.13 2.19 0.15
H 0.87 2.48 -1.40
H -1.18 1.74 -2.17
H -0.44 0.16 -2.00
H -2.10 1.57 0.14
H -2.78 0.46 -1.03
H -1.62 -1.42 -0.07
H -3.65 -0.38 0.88
H -3.77 -1.52 2.90
H -2.84 -2.55 1.80
H -1.63 -2.35 3.94
H -1.70 -0.59 3.83
H 0.52 -1.40 3.03
H -0.28 -2.49 1.91
H -0.26 0.55 1.80

CC(=O)N[C@H]1CCC[C@@H]2NCCC[C@@H]2S1, C11H20N2OS

Rotational constants (GHz): 1.156, 0.300, 0.264

35
CC(=O)N[C@H]1CCC[C@@H]2NCCC[C@@H]2S1 C11H20N2OS
C -0.07 -1.41 -4.97
C -0.77 -1.02 -3.70
O -1.98 -0.86 -3.64
N 0.03 -0.83 -2.62
C -0.51 -0.39 -1.35
C -1.02 -1.56 -0.52
C -1.91 -1.17 0.68
C -1.70 0.22 1.27
C -0.37 0.47 1.97
N -0.30 1.89 2.30
C 0.96 2.27 2.94
C 2.19 1.88 2.13
C 2.15 0.39 1.82
C 0.84 -0.03 1.16
S 0.83 0.58 -0.55
H -0.60 -2.25 -5.41
H 0.97 -1.68 -4.82
H -0.13 -0.58 -5.67
H 1.02 -0.98 -2.69
H -1.33 0.28 -1.58
H -1.61 -2.16 -1.21
H -0.18 -2.18 -0.22
H -1.80 -1.92 1.46
H -2.95 -1.22 0.36
H -1.81 0.97 0.48
H -2.49 0.43 1.99
H -0.35 -0.08 2.92
H -0.40 2.42 1.44
H 0.99 1.78 3.91
H 0.93 3.34 3.12
H 3.10 2.13 2.68
H 2.20 2.46 1.20
H 2.99 0.09 1.20
H 2.23 -0.16 2.77
H 0.82 -1.12 1.12

CC(=O)N[C@H]1CCC[C@H]2OCC[C@@H]2C1, C11H19NO2

Rotational constants (GHz): 1.173, 0.408, 0.337

33
CC(=O)N[C@H]1CCC[C@H]2OCC[C@@H]2C1 C11H19NO2
C 3.99 -0.37 1.80
C 3.11 0.38 0.83
O 3.25 1.57 0.62
N 2.15 -0.36 0.22
C 1.21 0.23 -0.73
C 0.68 -0.91 -1.60
C -0.57 -0.61 -2.43
C -1.87 -0.87 -1.69
C -2.14 0.12 -0.58
O -3.30 -0.27 0.14
C -3.23 0.28 1.46
C -1.86 0.95 1.58
C -1.05 0.27 0.48
C 0.15 1.06 -0.01
H 3.79 0.00 2.81
H 3.83 -1.45 1.79
H 5.03 -0.15 1.57
H 2.08 -1.34 0.43
H 1.80 0.91 -1.35
H 0.45 -1.77 -0.96
H 1.50 -1.23 -2.26
H -0.55 -1.24 -3.32
H -0.54 0.43 -2.80
H -2.72 -0.85 -2.38
H -1.85 -1.87 -1.25
H -2.30 1.11 -1.02
H -4.05 0.97 1.61
H -3.34 -0.55 2.17
H -1.42 0.84 2.57
H -1.94 2.02 1.36
H -0.75 -0.72 0.82
H 0.65 1.57 0.81
H -0.20 1.85 -0.68